Distorted molecules: calculated positions (Å), displacements from the relaxed shape (Å), forces (eV/Å, ±0.009) and work on the way back, half of force times distance (eV); atoms in the order of the SMILES, hydrogens last

CC(=O)Nc1cncs1

atom x y z dx dy dz Fx Fy Fz work
C1 2.758 0.741 0.203 0.004 -0.018 0.021 0.496 0.481 0.702 -0.004
C2 1.276 0.748 0.461 0.004 -0.036 0.019 -0.865 1.567 0.691 0.023
O3 0.747 1.568 1.243 0.006 0.020 0.017 0.723 -1.920 -1.448 0.029
N4 0.551 -0.157 -0.293 0.004 -0.012 -0.039 -0.540 2.077 2.299 0.058
C5 -0.822 -0.315 -0.138 0.007 0.004 0.001 -0.389 -0.804 -1.027 0.003
C6 -1.585 -1.248 -0.829 -0.007 0.003 -0.029 0.334 1.738 1.809 0.025
N7 -2.910 -1.228 -0.546 0.012 -0.006 -0.010 -0.349 -0.224 -0.420 -0.001
C8 -3.174 -0.271 0.277 0.009 0.004 -0.039 -0.825 0.590 0.882 0.020
S9 -1.828 0.670 0.839 0.009 0.021 -0.028 -0.146 -0.147 -0.072 0.001
H10 3.241 -0.016 0.861 0.022 -0.033 0.029 -0.221 0.599 -0.429 0.019
H11 3.158 1.765 0.420 -0.006 0.031 -0.003 -0.353 -1.092 -0.054 0.016
H12 2.973 0.505 -0.831 -0.013 -0.002 0.020 0.100 -0.156 -0.188 0.002
H13 1.055 -0.725 -0.894 0.030 0.023 0.004 0.685 -1.246 -1.199 0.006
H14 -1.187 -1.946 -1.475 -0.005 0.035 0.016 0.691 -1.364 -1.285 0.036
H15 -4.183 -0.066 0.665 -0.006 -0.007 -0.013 0.658 -0.100 -0.259 0.000

Sum of the work: 0.235 eV. Energy above the relaxed shape: 0.237 eV

O=[N+]([O-])c1cc(-c2ccc(F)cc2)on1

atom x y z dx dy dz Fx Fy Fz work
O1 -2.359 -3.541 2.194 -0.150 0.016 0.032 2.278 -0.350 0.834 0.160
N2 -1.227 -3.148 2.805 0.028 -0.062 0.036 -14.698 6.706 -30.697 0.966
O3 -0.922 -3.324 3.728 -0.081 0.119 -0.125 10.832 -8.875 32.962 3.027
C4 -0.747 -2.037 2.184 -0.173 -0.046 0.085 5.959 5.711 -5.106 0.864
C5 -0.866 -1.434 0.824 0.055 0.012 -0.025 -5.979 -4.868 0.153 0.196
C6 -0.043 -0.467 0.621 -0.059 0.003 -0.066 2.031 -0.364 3.880 0.189
C7 0.218 0.587 -0.237 -0.062 0.081 0.124 -0.326 -0.283 -2.647 0.165
C8 1.238 1.434 -0.129 -0.102 0.027 0.115 2.554 3.996 -2.442 0.217
C9 1.632 2.432 -1.171 0.047 0.098 0.075 -7.030 -5.636 -1.393 0.494
C10 0.812 2.343 -2.328 0.053 -0.003 0.028 -0.811 -0.164 1.031 0.007
F11 1.074 3.227 -3.323 0.084 -0.012 0.001 -0.448 -0.718 0.247 0.014
C12 -0.394 1.388 -2.461 -0.095 -0.077 0.041 4.197 5.090 -1.481 0.426
C13 -0.509 0.549 -1.455 0.026 0.007 0.040 -0.969 -0.716 0.918 -0.003
O14 0.730 -0.560 1.813 -0.107 -0.105 0.049 4.962 10.864 -8.456 1.043
N15 0.555 -1.336 2.628 0.096 0.092 -0.035 -7.011 -10.652 7.252 0.953
H16 -1.675 -1.720 0.080 0.051 0.024 -0.125 1.119 0.250 1.406 0.056
H17 1.956 1.534 0.612 -0.017 0.153 -0.018 0.582 -0.686 2.088 0.076
H18 2.425 3.013 -1.122 0.026 -0.027 0.054 3.445 2.616 0.413 -0.021
H19 -1.054 1.569 -3.319 -0.137 0.058 0.066 0.426 -0.674 0.411 0.035
H20 -1.262 -0.150 -1.653 0.096 0.002 -0.059 -1.111 -1.246 0.627 0.073

Sum of the work: 8.937 eV. Energy above the relaxed shape: 8.097 eV

C1=CNC=CN1

atom x y z dx dy dz Fx Fy Fz work
C1 0.188 1.087 0.716 0.065 -0.061 0.005 -3.779 1.403 4.454 0.154
C2 -0.926 0.374 1.059 -0.003 0.024 0.130 6.119 -3.182 -7.792 0.554
N3 -1.332 -0.678 0.037 -0.062 -0.007 0.031 4.708 2.479 -1.808 0.183
C4 -0.074 -1.178 -0.740 0.081 -0.060 0.012 -5.292 -4.044 1.151 0.086
C5 0.852 -0.350 -1.038 -0.039 -0.030 -0.068 1.600 4.521 1.406 0.147
N6 0.857 1.099 -0.401 -0.067 0.098 0.051 -1.105 -5.337 -5.381 0.362
H7 0.486 1.977 1.253 0.115 0.023 -0.126 -0.501 -0.161 0.950 0.091
H8 -1.619 0.571 1.658 -0.053 0.092 -0.125 -5.061 1.759 5.452 0.126
H9 -1.868 -1.407 0.340 -0.098 0.023 -0.099 -1.316 -2.118 1.324 0.025
H10 -0.041 -2.381 -1.163 0.173 -0.275 0.013 -0.299 3.858 1.421 0.547
H11 1.694 -0.686 -1.529 -0.029 -0.057 0.050 1.693 -0.091 -0.999 0.047
H12 1.712 1.485 -0.272 -0.151 0.146 0.046 3.233 0.912 -0.176 0.182

Sum of the work: 2.503 eV. Energy above the relaxed shape: 2.683 eV

CS/C=C/Cc1ccccc1

atom x y z dx dy dz Fx Fy Fz work
C1 -1.035 3.571 1.013 -0.015 -0.014 0.011 0.119 0.178 1.487 -0.006
S2 -2.290 2.311 1.362 -0.007 -0.011 0.117 1.210 -0.648 -1.393 0.082
C3 -1.307 0.875 0.775 0.037 -0.025 -0.068 -1.520 0.926 1.373 0.086
C4 -1.545 -0.259 1.442 -0.006 0.025 0.012 0.930 -0.709 -1.315 0.020
C5 -0.909 -1.548 1.002 -0.055 0.016 -0.029 0.967 -1.759 0.835 0.053
C6 0.212 -1.511 -0.004 0.031 -0.112 0.041 -3.010 1.429 -2.627 0.181
C7 -0.185 -1.485 -1.400 -0.014 -0.013 -0.008 4.567 0.501 1.630 0.042
C8 0.751 -1.250 -2.388 -0.029 0.028 0.000 1.209 0.019 0.457 0.017
C9 2.112 -0.952 -1.983 0.011 0.057 0.064 -1.479 -0.848 -3.508 0.145
C10 2.440 -0.894 -0.692 -0.023 0.039 0.016 1.419 -0.173 1.153 0.010
C11 1.470 -1.149 0.277 -0.038 -0.022 -0.008 2.624 0.200 3.785 0.067
H12 -0.610 3.550 0.031 0.012 0.017 0.039 0.137 -0.468 -0.564 0.014
H13 -0.261 3.460 1.795 -0.044 -0.017 0.069 -0.186 0.219 -0.639 0.020
H14 -1.491 4.545 1.119 0.014 -0.003 -0.023 -0.200 0.180 0.186 0.004
H15 -0.640 0.961 -0.089 -0.007 -0.052 -0.122 -0.327 0.085 0.409 0.026
H16 -2.228 -0.367 2.274 0.025 -0.012 0.031 -0.012 0.426 0.020 0.002
H17 -1.662 -2.300 0.700 -0.048 -0.020 -0.004 0.105 0.461 -0.044 0.007
H18 -0.405 -2.033 1.852 -0.013 -0.031 -0.067 -0.487 0.195 0.399 0.013
H19 -1.129 -1.680 -1.628 0.070 -0.001 0.032 -3.985 -0.855 -0.977 0.155
H20 0.507 -1.370 -3.448 0.017 -0.029 -0.020 0.057 0.262 0.475 0.008
H21 2.889 -0.928 -2.768 0.047 -0.066 0.052 -0.547 0.304 0.543 0.009
H22 3.513 -0.769 -0.479 0.024 -0.040 -0.045 -0.771 0.123 0.421 0.021
H23 1.821 -1.106 1.394 0.028 -0.040 0.066 -0.818 -0.046 -2.108 0.080

Sum of the work: 1.056 eV. Energy above the relaxed shape: 1.049 eV